Proton affinities (computed, isolated molecules, 298.15 K, ±0.5 kcal/mol)

**C=COC(C=CC(C)=O)c1cccs1**

ion formed	atom	proton affinity (kcal/mol)
C=COC(C=CC(C)=[OH+])c1cccs1	O	207.6

**CCCOC(=O)NCCN**

ion formed	atom	proton affinity (kcal/mol)
CCCOC(=O)NCC[NH3+]	N	232.0

**CC=C=COC**

ion formed	atom	proton affinity (kcal/mol)
CC=C=C[OH+]C	O	188.9

**COC(CP(C)C)=NCc1ccc(OC)cc1**

ion formed	atom	proton affinity (kcal/mol)
COC(CP(C)C)=[NH+]Cc1ccc(OC)cc1	N	237.8
COC(C[PH+](C)C)=NCc1ccc(OC)cc1	P	235.4
COC(CP(C)C)=NCc1ccc([OH+]C)cc1	O	193.5

**CC(C)(C)COC(=O)OCS(C)(=O)=O**

ion formed	atom	proton affinity (kcal/mol)
CC(C)(C)COC(=[OH+])OCS(C)(=O)=O	O	202.0
CC(C)(C)COC(=O)OCS(C)(=O)=[OH+]	O	200.0
CC(C)(C)C[OH+]C(=O)OCS(C)(=O)=O	O	182.1
CC(C)(C)COC(=O)[OH+]CS(C)(=O)=O	O	180.1

**CSc1cc(N)cc(S)c1**

ion formed	atom	proton affinity (kcal/mol)
CSc1cc([NH3+])cc(S)c1	N	210.6
C[SH+]c1cc(N)cc(S)c1	S	203.5
CSc1cc(N)cc([SH2+])c1	S	194.1

**CC(=O)NCC(O)O**

ion formed	atom	proton affinity (kcal/mol)
CC(=[OH+])NCC(O)O	O	217.7

**CSc1nc(N)co1**

ion formed	atom	proton affinity (kcal/mol)
CSc1[nH+]c(N)co1	N	219.2
CSc1nc([NH3+])co1	N	206.1
C[SH+]c1nc(N)co1	S	189.6

**N#CCBC1CO1**

ion formed	atom	proton affinity (kcal/mol)
[NH+]#CCBC1CO1	N	193.3
N#CCBC1C[OH+]1	O	183.3

**O=C(C=C(O)c1ccc(F)cc1)CC1CCC1**

ion formed	atom	proton affinity (kcal/mol)
OC(=CC(=[OH+])CC1CCC1)c1ccc(F)cc1	O	211.8